Reaction thermochemistry (computed, isolated molecules, 298.15 K, machine-learned potential, ±3 kJ/mol):

reaction: heat of reaction (kJ/mol) | Gibbs energy of reaction (kJ/mol) | log10 K
FC1CC(C2CC2)CO1 + [H][H] → CC(C)C1COC(F)C1: -158 | -123 | 21.6
FC1CC(C2CC2)CO1 + ClCl → FC1OCC(C2CC2)C1Cl + Cl: -119 | -116 | 20.3
FC1CC(C2CC2)CO1 + [H][H] → CCCC1COC(F)C1: -151 | -118 | 20.7
FC1CC(C2CC2)CO1 + ClCl → FC1CC(C2(Cl)CC2)CO1 + Cl: -125 | -122 | 21.3
FC1CC(Cl)CO1 + O → OC1COC(F)C1 + Cl: 10 | 14 | -2.5
FC1CC(Cl)CO1 → FC1C=CCO1 + Cl: 60 | 16 | -2.8
FC1CC(Cl)CO1 + ClCl → FC1OCC(Cl)C1Cl + Cl: -110 | -108 | 18.9
FC1CC(Cl)CO1 → FC1CC=CO1 + Cl: 49 | 6 | -1.0
FC1CC(Cl)CO1 + ClCl → FC1(Cl)CC(Cl)CO1 + Cl: -124 | -121 | 21.3
FC1CCOC1 + ClCl → FC1COC(Cl)C1 + Cl: -142 | -138 | 24.2
FC1CCOC1 + ClCl → FC1(Cl)CCOC1 + Cl: -126 | -124 | 21.7
FC1COC(C2CC2)C1 + ClCl → FC1(Cl)COC(C2CC2)C1 + Cl: -128 | -124 | 21.8
FC1COC(C2CC2)C1 + ClCl → FC1COC(C2CC2Cl)C1 + Cl: -117 | -113 | 19.8
FC1COC(C2CC2)C1 + [H][H] → CCCC1CC(F)CO1: -152 | -120 | 21.0
FC1COC(C2CC2)C1 + [H][H] → CC(C)C1CC(F)CO1: -159 | -125 | 21.9
FC1COC(Cc2ccccc2)C1 + ClCl → FC1COC(Cc2ccccc2Cl)C1 + Cl: -123 | -120 | 21.1
FC1COC(Cc2ccccc2)C1 + ClCl → FC1COC(Cc2ccc(Cl)cc2)C1 + Cl: -124 | -121 | 21.2
FC1COC(Cc2ccccc2)C1 + O[N+](=O)[O-] → O=[N+]([O-])c1ccc(CC2CC(F)CO2)cc1 + O: -130 | -123 | 21.6
FC1COC(Cc2ccccc2)C1 + ClCl → FC1CC(Cc2ccccc2)OC1Cl + Cl: -141 | -138 | 24.1
FC1COC(Cc2ccccc2)C1 + ClCl → FC1COC(C(Cl)c2ccccc2)C1 + Cl: -122 | -117 | 20.6
FC1COC(Cc2ccccc2)C1 + O[N+](=O)[O-] → O=[N+]([O-])c1cccc(CC2CC(F)CO2)c1 + O: -130 | -123 | 21.5
FC1COC(Cc2ccccc2)C1 + C → CC1CC(F)CO1 + Cc1ccccc1: 13 | -1 | 0.1
FC1COC(Cl)C1 + O → OC1CC(F)CO1 + Cl: -1 | 1 | -0.2
FC1COC(Cl)C1 → FC1C=COC1 + Cl: 59 | 14 | -2.5
FC1COC(Cl)C1 + ClCl → FC1(Cl)COC(Cl)C1 + Cl: -123 | -119 | 20.8
FC1COC(Cl)C1 + ClCl → FC1COC(Cl)(Cl)C1 + Cl: -107 | -104 | 18.3
FC1COC(F)C1 + ClCl → FC1CC(F)C(Cl)O1 + Cl: -128 | -125 | 21.9
FC1COC(F)C1 + ClCl → FC1COC(F)(Cl)C1 + Cl: -121 | -119 | 20.8
N#CC1CC(C(=O)O)CO1 + ClCl → N#CC1CC(Cl)(C(=O)O)CO1 + Cl: -105 | -103 | 18.0
N#CC1CC(C(=O)O)CO1 + C → C#N + CC1CC(C(=O)O)CO1: 15 | 13 | -2.3
N#CC1CC(C(=O)O)CO1 → N#CC1CCCO1 + O=C=O: -28 | -75 | 13.2
N#CC1CC(C(=O)O)CO1 + CN → CNC(=O)C1COC(C#N)C1 + O: -31 | -30 | 5.3
N#CC1CC(C(=O)O)CO1 + CO → COC(=O)C1COC(C#N)C1 + O: -22 | -17 | 3.0
N#CC1CC(C(=O)O)CO1 + ClCl → N#CC1OCC(C(=O)O)C1Cl + Cl: -111 | -110 | 19.3
N#CC1CC(C(=O)O)CO1 + O → NC(=O)C1CC(C(=O)O)CO1: -95 | -46 | 8.1
N#CC1CC(C(=O)O)CO1 + C → CC1COC(C#N)C1 + O=CO: 33 | 23 | -4.0
N#CC1CC(C(F)(F)F)CO1 + ClCl → N#CC1(Cl)CC(C(F)(F)F)CO1 + Cl: -118 | -115 | 20.2
N#CC1CC(C(F)(F)F)CO1 + ClCl → N#CC1CC(C(F)(F)F)C(Cl)O1 + Cl: -127 | -124 | 21.7
N#CC1CC(C(F)(F)F)CO1 + C → CC1COC(C#N)C1 + FC(F)F: 32 | 23 | -4.0
N#CC1CC(C(F)(F)F)CO1 + O → NC(=O)C1CC(C(F)(F)F)CO1: -94 | -48 | 8.4
N#CC1CC(C(F)(F)F)CO1 + C → C#N + CC1CC(C(F)(F)F)CO1: 13 | 12 | -2.0
N#CC1CC(C(N)=O)CO1 + O → NC(=O)C1COC(C(N)=O)C1: -99 | -44 | 7.8
N#CC1CC(C(N)=O)CO1 + ClCl → N#CC1(Cl)CC(C(N)=O)CO1 + Cl: -121 | -118 | 20.6
N#CC1CC(C(N)=O)CO1 + ClCl → N#CC1CC(Cl)(C(N)=O)CO1 + Cl: -121 | -115 | 20.1
N#CC1CC(C(N)=O)CO1 + O → N + N#CC1CC(C(=O)O)CO1: 6 | 9 | -1.6
N#CC1CC(C(N)=O)CO1 + C → C#N + CC1CC(C(N)=O)CO1: 13 | 16 | -2.7
N#CC1CC(C(N)=O)CO1 + C → CC1COC(C#N)C1 + NC=O: 31 | 23 | -3.9
N#CC1CC(C2CC2)CO1 + ClCl → N#CC1CC(C2CC2Cl)CO1 + Cl: -116 | -114 | 20.0
N#CC1CC(C2CC2)CO1 + C → C#N + CC1CC(C2CC2)CO1: 22 | 22 | -3.9
N#CC1CC(C2CC2)CO1 + [H][H] → CC(C)C1COC(C#N)C1: -158 | -123 | 21.6
N#CC1CC(C2CC2)CO1 + O → NC(=O)C1CC(C2CC2)CO1: -94 | -46 | 8.0
N#CC1CC(C2CC2)CO1 + ClCl → N#CC1CC(Cl)(C2CC2)CO1 + Cl: -127 | -122 | 21.3
N#CC1CC(C2CC2)CO1 + [H][H] → CCCC1COC(C#N)C1: -150 | -118 | 20.6
N#CC1CC(CO)CO1 + ClCl → N#CC1CC(C(O)Cl)CO1 + Cl: -140 | -138 | 24.2
N#CC1CC(CO)CO1 → C=C1COC(C#N)C1 + O: 37 | -13 | 2.2
N#CC1CC(CO)CO1 + ClCl → N#CC1(Cl)CC(CO)CO1 + Cl: -121 | -121 | 21.3
N#CC1CC(CO)CO1 + C → CC1COC(C#N)C1 + CO: 25 | 13 | -2.2
N#CC1CC(CO)CO1 → N#CC1CC(C=O)CO1 + [H][H]: 77 | 38 | -6.6
N#CC1CC(CO)CO1 + C → C#N + CC1CC(CO)CO1: 17 | 17 | -2.9
N#CC1CC(CO)CO1 + O → NC(=O)C1CC(CO)CO1: -93 | -48 | 8.5